**Calculated reaction energies (gas phase, 298.15 K, machine-learned potential, ±4 kJ/mol)**

reaction                                                                                                                              type                                                            ΔH (kJ/mol)
O=C1CC(C2CC2)CCN1C1CC=CCC1 -> C=CN1CCC(C2CC2)CC1=O + 1,3-butadiene, C=CC=C                                                            reverse of the Diels-Alder reaction with 1,3-butadiene          149.0
CCOc1cncc([N+](=O)[O-])c1NC(=O)c1cccc(S(C)(=O)=O)c1 + water, O -> CCOc1cnccc1NC(=O)c1cccc(S(C)(=O)=O)c1 + nitric acid, O[N+](=O)[O-]  reverse of the nitration of the aromatic ring with nitric acid  91.3